Geometry and vibrations (calculated, isolated molecules, Å, at the energy minimum)

CCO[C@@H]1CCS[C@@H](C(=O)O[C@]23CCCO[C@@H]2[C@@H](C#N)CC3)CC1, C18H27NO4S:

51
CCO[C@@H]1CCS[C@@H](C(=O)O[C@]23CCCO[C@@H]2[C@@H](C#N)CC3)CC1
C 1.8465 -3.2574 -0.6478
H -2.4730 3.4707 0.5225
H 0.5887 0.4850 1.6121
H -1.6205 1.2674 -1.4410
C 0.1772 0.6183 0.6126
C 0.5480 -3.0486 0.1143
C 0.7796 -3.9399 1.3333
H -1.0317 -2.7432 -1.3317
H -2.8078 -3.7358 0.2031
H -1.4232 -5.2508 1.5342
H -2.7255 3.6196 -1.2106
H 2.0084 -2.5055 -1.4130
H 0.0219 3.1898 1.3545
H 0.7923 -4.9754 0.9607
H 0.5422 5.3889 -2.7106
H -1.8859 5.4972 -2.0137
C -2.1638 1.6555 -0.5784
H -3.2038 1.3530 -0.6950
H 2.1062 -2.6645 2.4049
O -0.7566 5.1645 -0.3082
O -0.1903 -3.8021 2.3250
O 0.3282 -0.7397 -1.3700
H -0.7060 -4.4204 -0.9014
C -1.4616 -4.1870 1.8018
H 3.4147 -2.2828 0.5268
C -0.6870 3.7738 -0.5955
C 0.8368 1.7908 -0.1048
C 0.1039 6.2922 -2.2882
H 1.2248 3.8704 0.2757
O 0.5145 -1.7043 0.6667
C 2.1845 -3.5599 1.7905
C 2.9302 -3.2535 0.4563
H 1.9120 1.6918 0.0585
C -1.0988 5.9736 -1.4207
S -1.6126 0.7829 0.9090
H -1.5140 6.8903 -1.0046
C 0.3591 -0.6653 -0.1657
C 0.3780 3.1862 0.3226
H -0.1887 6.9410 -3.1138
C -1.8613 -3.3563 0.5905
H 0.8649 6.8004 -1.6993
C -0.7900 -3.4053 -0.5039
N 3.3397 -5.4537 3.1765
H 0.6866 1.6596 -1.1771
H -0.3434 3.6320 -1.6290
H -2.1689 -4.0615 2.6171
C -2.0798 3.1721 -0.4504
C 2.8238 -4.6072 2.5806
H 1.8016 -4.2315 -1.1362
H -2.0228 -2.3230 0.8993
H 3.7031 -3.9925 0.2619

Vibrational wavenumbers, cm⁻¹: 19, 23, 33, 44, 53, 66, 75, 92, 108, 122, 154, 163, 181, 198, 212, 224, 227, 244, 253, 263, 289, 308, 320, 352, 379, 380, 398, 404, 435, 462, 480, 489, 502, 527, 532, 560, 573, 608, 635, 659, 694, 751, 760, 783, 789, 804, 809, 866, 870, 876, 885, 901, 904, 921, 959, 962, 981, 983, 991, 1011, 1043, 1044, 1046, 1062, 1075, 1077, 1092, 1107, 1116, 1130, 1138, 1157, 1161, 1173, 1175, 1185, 1196, 1201, 1213, 1218, 1239, 1243, 1250, 1255, 1278, 1302, 1312, 1319, 1320, 1326, 1330, 1334, 1343, 1345, 1355, 1358, 1380, 1383, 1390, 1395, 1402, 1408, 1409, 1418, 1420, 1427, 1470, 1481, 1488, 1494, 1495, 1496, 1498, 1502, 1509, 1510, 1513, 1519, 1773, 2293, 2964, 2978, 2986, 3014, 3032, 3039, 3039, 3042, 3051, 3052, 3056, 3067, 3082, 3085, 3087, 3091, 3097, 3098, 3100, 3102, 3109, 3118, 3124, 3126, 3131, 3134, 3154
Zero-point energy: 1149 kJ/mol
Entropy at 298.15 K (vibrations below 60 cm^-1 counted as 60): 676.5 J/(mol K)
Rotational constants (GHz): 0.526, 0.097, 0.091

CCO[C@@H]1CCS[C@@H](C(=O)O[C@]23CCCO[C@H]2[C@H](C#N)CC3)CC1, C18H27NO4S:

51
CCO[C@@H]1CCS[C@@H](C(=O)O[C@]23CCCO[C@H]2[C@H](C#N)CC3)CC1
H 1.9247 -1.7139 -3.6579
H -3.4245 1.2253 1.1627
C 4.1269 -0.0388 -3.1203
C -3.0872 1.1816 2.2051
C -0.8788 1.7068 0.9914
H 4.9590 0.6449 -2.9754
H 3.1089 1.1806 -1.6294
C -5.4750 3.7299 3.3443
C -3.1697 -0.2578 2.6921
C 3.4621 -1.5535 -1.3078
O 3.2121 -2.8605 -0.8702
H -0.0226 2.3844 1.0582
N 6.9311 -1.6858 -1.7645
H -3.1491 -0.2373 3.7846
H 3.8858 -1.0343 -0.4472
H -4.9565 4.0155 4.2574
H -2.3710 -2.2213 2.3038
C -0.3354 0.3235 0.6703
H 2.9952 -3.8636 -2.6753
O 0.1017 0.9489 -1.6128
H -5.0351 2.7749 1.4598
H -5.8990 4.6242 2.8901
O 1.4954 -0.4843 -0.5616
C 2.4298 -3.6486 -1.7606
H -1.8153 2.8604 2.5149
H 0.4615 -1.0680 -2.9402
C 2.2345 -0.7621 -1.7712
H 0.3348 -0.0285 1.4554
H 3.9756 -0.1405 -4.1924
C 4.4349 -1.4278 -2.4997
H 4.2177 -2.2153 -3.2203
C 5.8261 -1.5865 -2.0919
C 1.1163 -2.9742 -2.1045
H 2.2738 -4.5894 -1.2393
H -1.1343 1.3743 3.1244
C 1.3820 -1.6028 -2.7141
H -6.2863 3.0537 3.6062
H -4.1420 -0.6539 2.3992
C -4.5222 3.0576 2.3864
H 0.5616 -3.6003 -2.8044
H -1.4830 2.0456 0.1485
H 2.1647 0.9672 -3.0968
C -1.6880 1.8024 2.2840
H 0.5136 -2.8687 -1.2013
H -1.1492 -1.0635 2.7844
H -3.7092 3.7407 2.1154
O -4.0113 1.8977 3.0135
S -1.6034 -0.9738 0.4605
C -2.0623 -1.1823 2.2010
C 0.4280 0.3245 -0.6361
C 2.8523 0.4725 -2.4182

Vibrational wavenumbers, cm⁻¹: 14, 23, 28, 31, 58, 67, 84, 87, 115, 132, 141, 147, 160, 181, 204, 212, 234, 244, 249, 256, 289, 302, 326, 330, 337, 386, 391, 396, 423, 442, 489, 491, 510, 517, 543, 566, 585, 625, 650, 664, 705, 745, 755, 773, 787, 804, 823, 860, 867, 873, 898, 906, 914, 934, 962, 980, 987, 992, 998, 1017, 1039, 1044, 1060, 1064, 1066, 1071, 1078, 1112, 1117, 1135, 1153, 1160, 1167, 1170, 1173, 1181, 1186, 1191, 1221, 1226, 1240, 1248, 1251, 1265, 1270, 1301, 1307, 1309, 1315, 1315, 1328, 1332, 1344, 1349, 1354, 1356, 1368, 1387, 1393, 1394, 1405, 1406, 1409, 1414, 1426, 1446, 1467, 1486, 1488, 1488, 1492, 1496, 1499, 1499, 1509, 1516, 1519, 1534, 1785, 2291, 2986, 2993, 3000, 3019, 3025, 3032, 3033, 3039, 3050, 3052, 3057, 3064, 3068, 3073, 3082, 3085, 3090, 3091, 3093, 3102, 3114, 3115, 3120, 3130, 3130, 3136, 3148
Zero-point energy: 1149 kJ/mol
Entropy at 298.15 K (vibrations below 60 cm^-1 counted as 60): 680.1 J/(mol K)
Rotational constants (GHz): 0.590, 0.088, 0.083

CC#C[C@@H]1C(=O)NC(=O)[C@@H]1[N+](=O)[O-], C7H6N2O4:

19
CC#C[C@@H]1C(=O)NC(=O)[C@@H]1[N+](=O)[O-]
C 1.2684 -3.3066 -0.5999
H 2.2485 -3.4621 -1.0453
C 0.8947 -0.7447 0.0181
C 1.0686 -1.9013 -0.2682
H 1.1946 -3.9191 0.2962
C -0.2930 1.3989 -0.6351
H 1.5868 1.2003 0.3477
O -1.2034 0.2665 -2.4489
C 0.0132 0.8917 1.7078
N -1.2765 0.4499 -1.2497
O -1.7748 3.2657 -0.1066
O -2.0597 -0.0847 -0.4810
O 0.2563 0.3260 2.7330
C -1.0821 2.3583 0.2625
N -0.8514 1.9688 1.5610
H 0.5107 -3.6383 -1.3067
H -1.3435 2.3741 2.3414
H 0.2006 1.9073 -1.4541
C 0.6418 0.6493 0.3281

Vibrational wavenumbers, cm⁻¹: 9, 35, 51, 66, 96, 137, 181, 210, 264, 307, 358, 386, 431, 459, 537, 572, 607, 635, 660, 701, 780, 793, 856, 888, 949, 960, 1054, 1059, 1059, 1187, 1198, 1231, 1276, 1309, 1338, 1357, 1382, 1398, 1420, 1490, 1490, 1630, 1823, 1867, 2334, 3041, 3055, 3134, 3134, 3174, 3622
Zero-point energy: 347 kJ/mol
Entropy at 298.15 K (vibrations below 60 cm^-1 counted as 60): 467.9 J/(mol K)
Rotational constants (GHz): 1.172, 0.700, 0.496

CC(=O)OCSC(=O)Cc1ccc(N)cc1, C11H13NO3S:

29
CC(=O)OCSC(=O)Cc1ccc(N)cc1
C -4.5802 -0.1390 1.1297
H -5.7861 -1.0199 -0.3708
C 3.7750 -0.5277 -0.2874
H 3.5158 2.8458 -0.3759
C 1.6340 0.1386 -1.1970
H 0.3497 -1.0080 -2.4925
C 2.5367 -0.8545 -0.8176
H -6.6767 -0.0556 0.8292
H -2.3894 0.0913 2.3674
C 0.2734 -0.2284 -1.7355
H 2.2619 -1.8950 -0.9307
C -2.3026 -0.5277 1.4801
O -0.5730 -1.9387 -0.2800
H 4.4655 -1.3120 -0.0053
H -1.6653 -1.3919 1.6340
S -1.5544 0.4788 0.1928
C -5.8664 -0.7603 0.6833
H 5.8338 0.4305 0.9382
H -6.0513 -1.6773 1.2370
O -3.5748 -1.0440 1.1093
H 5.4668 2.0440 0.7994
H 1.3165 2.2566 -1.3026
C 3.2433 1.8051 -0.4940
O -4.4233 1.0077 1.4568
C -0.5834 -0.7822 -0.6161
N 5.4132 1.1396 0.3615
C 4.1437 0.8091 -0.1166
H -0.2068 0.6462 -2.1733
C 2.0044 1.4687 -1.0233

Vibrational wavenumbers, cm⁻¹: 12, 21, 28, 36, 53, 70, 86, 115, 153, 178, 249, 279, 302, 330, 352, 395, 408, 415, 454, 470, 497, 516, 601, 609, 629, 651, 661, 686, 743, 753, 792, 829, 840, 850, 857, 941, 951, 971, 972, 1014, 1034, 1053, 1073, 1073, 1099, 1146, 1200, 1215, 1229, 1263, 1303, 1308, 1312, 1344, 1356, 1360, 1410, 1456, 1474, 1478, 1481, 1487, 1558, 1635, 1657, 1675, 1754, 1806, 3061, 3067, 3103, 3121, 3143, 3169, 3171, 3182, 3183, 3185, 3189, 3568, 3671
Zero-point energy: 597 kJ/mol
Entropy at 298.15 K (vibrations below 60 cm^-1 counted as 60): 551.4 J/(mol K)
Rotational constants (GHz): 1.395, 0.177, 0.171